**Conformers (calculated, isolated molecules, atoms numbered as in the SMILES, hydrogens last, ±0.4 kJ/mol)**

CSc1nc(C(N)=O)no1:

{"conformer": "1", "shape": "C1-S2-C3-N4 0°; N4-C5-C6-N7 -179°; C5-C6-N7-H14 -1°", "energy_above_the_lowest_kj_per_mol": 0.0}
{"conformer": "2", "shape": "C1-S2-C3-N4 0°; N4-C5-C6-N7 0°; C5-C6-N7-H14 0°", "energy_above_the_lowest_kj_per_mol": 2.0}
{"conformer": "3", "shape": "C1-S2-C3-N4 -180°; N4-C5-C6-N7 0°; C5-C6-N7-H14 -180°", "energy_above_the_lowest_kj_per_mol": 3.5}
{"conformer": "4", "shape": "C1-S2-C3-N4 -180°; N4-C5-C6-N7 179°; C5-C6-N7-H14 1°", "energy_above_the_lowest_kj_per_mol": 6.9}

C=C(C)C[C@H](C)O:

{"conformer": "1", "shape": "C1-C2-C4-C5 -101°; C2-C4-C5-C6 180°; C4-C5-O7-H19 -44°", "energy_above_the_lowest_kj_per_mol": 0.0}
{"conformer": "2", "shape": "C1-C2-C4-C5 15°; C2-C4-C5-C6 -179°; C4-C5-O7-H19 -49°", "energy_above_the_lowest_kj_per_mol": 4.5}
{"conformer": "3", "shape": "C1-C2-C4-C5 115°; C2-C4-C5-C6 -63°; C4-C5-O7-H19 176°", "energy_above_the_lowest_kj_per_mol": 8.0}
{"conformer": "4", "shape": "C1-C2-C4-C5 76°; C2-C4-C5-C6 172°; C4-C5-O7-H19 -65°", "energy_above_the_lowest_kj_per_mol": 8.4}
{"conformer": "5", "shape": "C1-C2-C4-C5 117°; C2-C4-C5-C6 -61°; C4-C5-O7-H19 65°", "energy_above_the_lowest_kj_per_mol": 8.6}

NS(=O)(=O)c1occc1SC[C@H]1C[C@H]2CCc3nnoc3[C@H]2C1:

{"conformer": "1", "shape": "H24-N1-S2-O3 -46°; N1-S2-C5-O6 -53°; C8-C9-S10-C11 -126°; C9-S10-C11-C12 67°; S10-C11-C12-C13 -75°", "energy_above_the_lowest_kj_per_mol": 0.0}
{"conformer": "2", "shape": "H24-N1-S2-O3 -176°; N1-S2-C5-O6 -139°; C8-C9-S10-C11 -77°; C9-S10-C11-C12 -73°; S10-C11-C12-C13 176°", "energy_above_the_lowest_kj_per_mol": 1.0}
{"conformer": "3", "shape": "H24-N1-S2-O3 -45°; N1-S2-C5-O6 -137°; C8-C9-S10-C11 -69°; C9-S10-C11-C12 -69°; S10-C11-C12-C13 77°", "energy_above_the_lowest_kj_per_mol": 4.2}
{"conformer": "4", "shape": "H24-N1-S2-O3 -175°; N1-S2-C5-O6 -124°; C8-C9-S10-C11 -100°; C9-S10-C11-C12 -172°; S10-C11-C12-C13 179°", "energy_above_the_lowest_kj_per_mol": 7.0}

NS(=O)(=O)c1occc1SC[C@H]1C[C@H]2CCc3nnoc3[C@@H]2C1:

{"conformer": "1", "shape": "H24-N1-S2-O3 -175°; N1-S2-C5-O6 -124°; C8-C9-S10-C11 -100°; C9-S10-C11-C12 -170°; S10-C11-C12-C13 174°", "energy_above_the_lowest_kj_per_mol": 0.0}
{"conformer": "2", "shape": "H24-N1-S2-O3 -129°; N1-S2-C5-O6 -126°; C8-C9-S10-C11 -73°; C9-S10-C11-C12 -73°; S10-C11-C12-C13 173°", "energy_above_the_lowest_kj_per_mol": 1.9}
{"conformer": "3", "shape": "H24-N1-S2-O3 -179°; N1-S2-C5-O6 -46°; C8-C9-S10-C11 -82°; C9-S10-C11-C12 -67°; S10-C11-C12-C13 175°", "energy_above_the_lowest_kj_per_mol": 2.6}
{"conformer": "4", "shape": "H24-N1-S2-O3 -129°; N1-S2-C5-O6 -109°; C8-C9-S10-C11 -103°; C9-S10-C11-C12 60°; S10-C11-C12-C13 58°", "energy_above_the_lowest_kj_per_mol": 3.2}
{"conformer": "5", "shape": "H24-N1-S2-O3 -5°; N1-S2-C5-O6 -119°; C8-C9-S10-C11 -48°; C9-S10-C11-C12 -76°; S10-C11-C12-C13 -50°", "energy_above_the_lowest_kj_per_mol": 3.3}

NS(=O)(=O)c1occc1SC[C@H]1C[C@@H]2CCc3nnoc3[C@H]2C1:

{"conformer": "1", "shape": "H24-N1-S2-O3 -143°; N1-S2-C5-O6 55°; C8-C9-S10-C11 -62°; C9-S10-C11-C12 -101°; S10-C11-C12-C13 -59°", "energy_above_the_lowest_kj_per_mol": 0.0}
{"conformer": "2", "shape": "H24-N1-S2-O3 -44°; N1-S2-C5-O6 -139°; C8-C9-S10-C11 -77°; C9-S10-C11-C12 -76°; S10-C11-C12-C13 178°", "energy_above_the_lowest_kj_per_mol": 7.0}
{"conformer": "3", "shape": "H24-N1-S2-O3 51°; N1-S2-C5-O6 -124°; C8-C9-S10-C11 -102°; C9-S10-C11-C12 63°; S10-C11-C12-C13 67°", "energy_above_the_lowest_kj_per_mol": 7.3}
{"conformer": "4", "shape": "H24-N1-S2-O3 -173°; N1-S2-C5-O6 -125°; C8-C9-S10-C11 -110°; C9-S10-C11-C12 81°; S10-C11-C12-C13 176°", "energy_above_the_lowest_kj_per_mol": 8.8}
{"conformer": "5", "shape": "H24-N1-S2-O3 -128°; N1-S2-C5-O6 -58°; C8-C9-S10-C11 54°; C9-S10-C11-C12 68°; S10-C11-C12-C13 -84°", "energy_above_the_lowest_kj_per_mol": 14.6}

NS(=O)(=O)c1occc1SC[C@H]1C[C@@H]2CCc3nnoc3[C@@H]2C1:

{"conformer": "1", "shape": "H24-N1-S2-O3 -5°; N1-S2-C5-O6 124°; C8-C9-S10-C11 68°; C9-S10-C11-C12 71°; S10-C11-C12-C13 68°", "energy_above_the_lowest_kj_per_mol": 0.0}
{"conformer": "2", "shape": "H24-N1-S2-O3 7°; N1-S2-C5-O6 -131°; C8-C9-S10-C11 -74°; C9-S10-C11-C12 -75°; S10-C11-C12-C13 173°", "energy_above_the_lowest_kj_per_mol": 0.2}
{"conformer": "3", "shape": "H24-N1-S2-O3 4°; N1-S2-C5-O6 -130°; C8-C9-S10-C11 -75°; C9-S10-C11-C12 -77°; S10-C11-C12-C13 174°", "energy_above_the_lowest_kj_per_mol": 0.2}
{"conformer": "4", "shape": "H24-N1-S2-O3 4°; N1-S2-C5-O6 -46°; C8-C9-S10-C11 -80°; C9-S10-C11-C12 -70°; S10-C11-C12-C13 175°", "energy_above_the_lowest_kj_per_mol": 1.2}
{"conformer": "5", "shape": "H24-N1-S2-O3 127°; N1-S2-C5-O6 99°; C8-C9-S10-C11 107°; C9-S10-C11-C12 -53°; S10-C11-C12-C13 180°", "energy_above_the_lowest_kj_per_mol": 1.9}